**Dissociation curves, calculated (gas phase, molecules kept rigid in the shapes that they have in contact, zero with the same shapes far apart, ±0.4 kJ/mol)**

**FCCCCBr and Oc1ccccc1 (phenol), Br···O**

distance (Å),interaction energy (kJ/mol)
3.06,-18
3.26,-28
3.46,-30
3.66,-29
3.86,-26
4.16,-21
4.46,-16
4.96,-11
5.46,-7
6.46,-3
7.46,-2
9.46,-1

**C[C@@H](CO)CCl and CSC (dimethyl sulfide), H···S**

distance (Å),interaction energy (kJ/mol)
1.98,-12
2.18,-25
2.38,-28
2.58,-27
2.78,-23
3.08,-18
3.38,-13
3.88,-8
4.38,-5
5.38,-2
6.38,-1
8.38,0

**N#CC/C=C/O and CC(C)=O (acetone), H···O**

distance (Å),interaction energy (kJ/mol)
1.48,-28
1.68,-47
1.88,-51
2.08,-49
2.28,-44
2.58,-36
2.88,-29
3.38,-21
3.88,-15
4.88,-8
5.88,-4
7.88,-2

**CS (methanethiol) and C[N+](=O)[O-] (nitromethane), S···N**

distance (Å),interaction energy (kJ/mol)
3.05,-10
3.25,-18
3.45,-20
3.65,-19
3.85,-17
4.15,-13
4.45,-10
4.95,-6
5.45,-4
6.45,-2
7.45,-1
9.45,0

**C=CC(C)=S and c1ccncc1 (pyridine), C···N**

distance (Å),interaction energy (kJ/mol)
3.08,-10
3.28,-16
3.48,-18
3.68,-17
3.88,-15
4.18,-12
4.48,-9
4.98,-6
5.48,-4
6.48,-2
7.48,-1
9.48,0

**C[NH3+] (methylammonium) and O=S=O (sulfur dioxide), H···O**

distance (Å),interaction energy (kJ/mol)
1.43,-27
1.63,-51
1.83,-56
2.03,-54
2.23,-48
2.53,-40
2.83,-33
3.33,-24
3.83,-19
4.83,-12
5.83,-9
7.83,-5